**Bond lengths and angles of CC(=O)[C@H]1C=CCC[C@@H]1c1ccco1, computed (isolated molecules, atoms numbered as in the SMILES, hydrogens last)**

| bond | length (Å) |
| --- | --- |
| C1-C2 | 1.506 |
| C2=O3 | 1.212 |
| C2-C4 | 1.525 |
| C4-C5 | 1.510 |
| C5=C6 | 1.334 |
| C6-C7 | 1.501 |
| C7-C8 | 1.523 |
| C8-C9 | 1.531 |
| C9-C10 | 1.488 |
| C10:C11 | 1.359 |
| C11:C12 | 1.434 |
| C12:C13 | 1.353 |
| C13:O14 | 1.362 |
| C9-C4 | 1.529 |
| O14:C10 | 1.365 |

| angle | value (degrees) |
| --- | --- |
| C1-C2-O3 | 121.7 |
| C1-C2-C4 | 117.9 |
| O3-C2-C4 | 120.3 |
| C2-C4-C5 | 108.5 |
| C2-C4-C9 | 113.7 |
| C5-C4-C9 | 110.8 |
| C4-C5-C6 | 123.5 |
| C5-C6-C7 | 123.3 |
| C6-C7-C8 | 111.5 |
| C7-C8-C9 | 110.1 |
| C8-C9-C10 | 112.5 |
| C8-C9-C4 | 109.6 |
| C10-C9-C4 | 110.8 |
| C9-C10-C11 | 134.0 |